Reaction thermochemistry (computed, gas phase, 298.15 K, ±0.04 eV)

| reaction | type | reaction enthalpy (eV) |
| --- | --- | --- |
| CC(C)(C)c1ccc(C(=O)O)c(O)c1 + ClCl ⇌ CC(C)(C)c1cc(O)c(C(=O)O)c(Cl)c1 + Cl | chlorination of the aromatic ring | -1.012 |